# Calculated bond dissociation enthalpy by substituent (isolated molecules, 298.15 K, machine-learned potential, ±0.6 kcal/mol)

substituent	molecule	product	bond dissociation enthalpy (kcal/mol)
4-methylphenyl	Cc1ccc(COC(=S)CC(F)F)cc1	Cc1ccc(COC(=S)[CH]C(F)F)cc1 + [H]	92.0
4-aminophenyl	Nc1ccc(COC(=S)CC(F)F)cc1	Nc1ccc(COC(=S)[CH]C(F)F)cc1 + [H]	92.1
2-oxopropyl	CC(=O)CCOC(=S)CC(F)F	CC(=O)CCOC(=S)[CH]C(F)F + [H]	92.1
H	COC(=S)CC(F)F	COC(=S)[CH]C(F)F + [H]	92.2
4-cyanophenyl	N#Cc1ccc(COC(=S)CC(F)F)cc1	N#Cc1ccc(COC(=S)[CH]C(F)F)cc1 + [H]	92.4

substituent	molecule	product	bond dissociation enthalpy (kcal/mol)
bromo	CC(=O)Cc1cccc(Br)c1	[CH2]C(C)=O + Brc1c[c]ccc1	96.9
methoxymethyl	COCc1cccc(CC(C)=O)c1	COCc1c[c]ccc1 + [CH2]C(C)=O	97.0
hydroperoxy	CC(=O)Cc1cccc(OO)c1	[CH2]C(C)=O + OOc1c[c]ccc1	97.1
carbamoyl	CC(=O)Cc1cccc(C(N)=O)c1	[CH2]C(C)=O + NC(=O)c1c[c]ccc1	97.6
acetoxy	CC(=O)Cc1cccc(OC(C)=O)c1	[CH2]C(C)=O + CC(=O)Oc1c[c]ccc1	97.8

substituent	molecule	product	bond dissociation enthalpy (kcal/mol)
cyclopropyl	c1ccc(CCCCCC2CC2)cc1	[CH](CCc1ccccc1)CCC1CC1 + [H]	97.8
fluoro	FCCCCCc1ccccc1	FCC[CH]CCc1ccccc1 + [H]	98.6
chloro	ClCCCCCc1ccccc1	ClCC[CH]CCc1ccccc1 + [H]	98.8
methyl	CCCCCCc1ccccc1	CCC[CH]CCc1ccccc1 + [H]	98.9
bromo	BrCCCCCc1ccccc1	BrCC[CH]CCc1ccccc1 + [H]	99.5